Calculated torsional energies (gas phase, the rest relaxed at each angle, atoms numbered as in the SMILES, hydrogens last, machine-learned potential, ±0.4 kJ/mol):

C[C@H]1CC[C@@H](CC#N)CC1:

| C4-C5-C6-C7 angle (degrees) | torsional energy (kJ/mol) |
| --- | --- |
| -150 | 8 |
| -120 | 16 |
| -90 | 6 |
| -60 | 0 |
| -30 | 11 |
| 0 | 19 |
| 30 | 8 |
| 60 | 0 |
| 90 | 10 |
| 120 | 20 |
| 150 | 9 |
| 180 | 1 |

C[Si](C)(C)CCC#N:

| Si2-C5-C6-C7 angle (degrees) | torsional energy (kJ/mol) |
| --- | --- |
| -150 | 5 |
| -120 | 11 |
| -90 | 5 |
| -60 | 0 |
| -30 | 6 |
| 0 | 13 |
| 30 | 6 |
| 60 | 0 |
| 90 | 5 |
| 120 | 11 |
| 150 | 5 |
| 180 | 0 |

c1ccc(Oc2cc[nH]n2)cc1:

| C3-C4-O5-C6 angle (degrees) | torsional energy (kJ/mol) |
| --- | --- |
| -150 | 0 |
| -120 | 2 |
| -90 | 3 |
| -60 | 2 |
| -30 | 0 |
| 0 | 0 |
| 30 | 0 |
| 60 | 2 |
| 90 | 3 |
| 120 | 2 |
| 150 | 0 |
| 180 | 0 |

C=CC(=C)c1ccco1:

| C1-C2-C3-C4 angle (degrees) | torsional energy (kJ/mol) |
| --- | --- |
| -150 | 1 |
| -120 | 8 |
| -90 | 10 |
| -60 | 3 |
| -30 | 1 |
| 0 | 5 |
| 30 | 1 |
| 60 | 3 |
| 90 | 10 |
| 120 | 8 |
| 150 | 1 |
| 180 | 2 |

CN(C)C=O (N,N-dimethylformamide):

| C1-N2-C4-O5 angle (degrees) | torsional energy (kJ/mol) |
| --- | --- |
| -150 | 6 |
| -120 | 29 |
| -90 | 63 |
| -60 | 40 |
| -30 | 10 |
| 0 | 0 |
| 30 | 10 |
| 60 | 40 |
| 90 | 63 |
| 120 | 29 |
| 150 | 6 |
| 180 | 0 |